**Computed electron affinities of radicals (isolated molecules, 298.15 K, from a machine-learned potential, ±0.02 eV)**

radical: anion; electron affinity (eV)
- CCc1ccncc1C[NH]: CCc1ccncc1C[NH-]; 1.271